Calculated conformers of CC#C/C=C(/O)CC(C)=O (isolated molecules, atoms numbered as in the SMILES, hydrogens last, ±0.004 eV)

conformer	shape	energy above the lowest (eV)
1	C4-C5-O6-H15 -157°; C4-C5-C7-C8 134°; C5-C7-C8-C9 -143°; hydrogen bond O6-H···O10 1.86 Å	0.000
2	C4-C5-O6-H15 161°; C4-C5-C7-C8 -128°; C5-C7-C8-C9 127°; hydrogen bond O6-H···O10 1.90 Å	0.000
3	C4-C5-O6-H15 -1°; C4-C5-C7-C8 -107°; C5-C7-C8-C9 39°	0.099
4	C4-C5-O6-H15 1°; C4-C5-C7-C8 64°; C5-C7-C8-C9 33°	0.123
5	C4-C5-O6-H15 6°; C4-C5-C7-C8 -102°; C5-C7-C8-C9 -177°	0.142